## Calculated deprotonation enthalpies (isolated molecules, 298.15 K, ±2 kJ/mol)

### C=CCOC(=O)CC(F)F

ion formed,atom,deprotonation enthalpy (kJ/mol)
C=CCOC(=O)[CH-]C(F)F,C,1472

### COc1ccc(CC(C)OC(C)=O)cc1

ion formed,atom,deprotonation enthalpy (kJ/mol)
[CH2-]C(=O)OC(C)Cc1ccc(OC)cc1,C,1539

### C=Cc1cc(CN)no1

ion formed,atom,deprotonation enthalpy (kJ/mol)
C=Cc1cc(C[NH-])no1,N,1613

### CC(=O)NCC(=O)CBr

ion formed,atom,deprotonation enthalpy (kJ/mol)
CC(=O)N[CH-]C(=O)CBr,C,1433
CC(=O)NCC(=O)[CH-]Br,C,1439
CC(=O)[N-]CC(=O)CBr,N,1445
[CH2-]C(=O)NCC(=O)CBr,C,1516

### CC(=O)OCC=NCF

ion formed,atom,deprotonation enthalpy (kJ/mol)
[CH2-]C(=O)OCC=NCF,C,1532

### CC(O)C(O)[Si](C)(C)C

ion formed,atom,deprotonation enthalpy (kJ/mol)
CC(O)C([O-])[Si](C)(C)C,O,1501
CC([O-])C(O)[Si](C)(C)C,O,1502

### COC(=O)c1cc([N+](=O)[O-])[nH]n1

ion formed,atom,deprotonation enthalpy (kJ/mol)
COC(=O)c1cc([N+](=O)[O-])[n-]n1,N,1353

### C=CCCCCCOC(C)=O

ion formed,atom,deprotonation enthalpy (kJ/mol)
C=CCCCCCOC([CH2-])=O,C,1546

### N#Cc1cccc(C(=O)O)n1

ion formed,atom,deprotonation enthalpy (kJ/mol)
N#Cc1cccc(C(=O)[O-])n1,O,1400

### CC(C=O)C(F)F

ion formed,atom,deprotonation enthalpy (kJ/mol)
C[C-](C=O)C(F)F,C,1457

### O=C(O)CSCCO

ion formed,atom,deprotonation enthalpy (kJ/mol)
O=C([O-])CSCCO,O,1380
O=C(O)[CH-]SCCO,C,1447
O=C(O)CSCC[O-],O,1502